**Effects of one substituent, calculated (gas phase, 298.15 K, machine-learned potential, ±0.5 kcal/mol)**

**Bond dissociation enthalpy**

substituent,molecule,product,bond dissociation enthalpy (kcal/mol)
vinyl,C#CCNC(=O)OCC=C,C#CCNC([O])=O + [CH2]C=C,74.6
ethynyl,C#CCNC(=O)OCC#C,C#CCNC([O])=O + C#C[CH2],75.0
phenyl,C#CCNC(=O)OCc1ccccc1,C#CCNC([O])=O + [CH2]c1ccccc1,77.2
cyano,C#CCNC(=O)OCC#N,C#CCNC([O])=O + [CH2]C#N,77.3
formyl,C#CCNC(=O)OCC=O,C#CCNC([O])=O + [CH2]C=O,80.7
methylthio,C#CCNC(=O)OCSC,C#CCNC([O])=O + [CH2]SC,81.9
acetyl,C#CCNC(=O)OCC(C)=O,C#CCNC([O])=O + [CH2]C(C)=O,82.8
carboxy,C#CCNC(=O)OCC(=O)O,C#CCNC([O])=O + [CH2]C(=O)O,83.6
methoxycarbonyl,C#CCNC(=O)OCC(=O)OC,C#CCNC([O])=O + [CH2]C(=O)OC,83.9
mercapto,C#CCNC(=O)OCS,C#CCNC([O])=O + [CH2]S,84.1
carbamoyl,C#CCNC(=O)OCC(N)=O,C#CCNC([O])=O + [CH2]C(N)=O,85.8
dimethylamino,C#CCNC(=O)OCN(C)C,C#CCNC([O])=O + [CH2]N(C)C,86.6
chloro,C#CCNC(=O)OCCl,C#CCNC([O])=O + [CH2]Cl,87.3
amino,C#CCNC(=O)OCN,C#CCNC([O])=O + [CH2]N,87.8
acetamido,C#CCNC(=O)OCNC(C)=O,C#CCNC([O])=O + [CH2]NC(C)=O,87.8
bromo,C#CCNC(=O)OCBr,C#CCNC([O])=O + [CH2]Br,87.8
cyclopropyl,C#CCNC(=O)OCC1CC1,C#CCNC([O])=O + [CH2]C1CC1,87.9
H,C#CCNC(=O)OC,C#CCNC([O])=O + [CH3],88.0
trifluoromethyl,C#CCNC(=O)OCC(F)(F)F,C#CCNC([O])=O + [CH2]C(F)(F)F,88.5
nitro,C#CCNC(=O)OC[N+](=O)[O-],C#CCNC([O])=O + [CH2][N+](=O)[O-],88.9
methylsulfonyl,C#CCNC(=O)OCS(C)(=O)=O,C#CCNC([O])=O + [CH2]S(C)(=O)=O,89.2
methyl,C#CCNC(=O)OCC,C#CCNC([O])=O + [CH2]C,90.1
ethyl,C#CCNC(=O)OCCC,C#CCNC([O])=O + [CH2]CC,90.3
aminomethyl,C#CCNC(=O)OCCN,C#CCNC([O])=O + [CH2]CN,90.8
isopropyl,C#CCNC(=O)OCC(C)C,C#CCNC([O])=O + [CH2]C(C)C,90.9
methoxy,C#CCNC(=O)OCOC,C#CCNC([O])=O + [CH2]OC,90.9
benzyl,C#CCNC(=O)OCCc1ccccc1,C#CCNC([O])=O + [CH2]Cc1ccccc1,91.1
tert-butyl,C#CCNC(=O)OCC(C)(C)C,C#CCNC([O])=O + [CH2]C(C)(C)C,91.2
acetoxy,C#CCNC(=O)OCOC(C)=O,C#CCNC([O])=O + [CH2]OC(C)=O,91.2
hydroxymethyl,C#CCNC(=O)OCCO,C#CCNC([O])=O + [CH2]CO,91.7
hydroxy,C#CCNC(=O)OCO,C#CCNC([O])=O + [CH2]O,94.4
fluoro,C#CCNC(=O)OCF,C#CCNC([O])=O + [CH2]F,95.3

substituent,molecule,product,bond dissociation enthalpy (kcal/mol)
bromo,CC(Br)CCC(=O)O,[CH2]C(C)Br + [CH2]C(=O)O,85.1
tert-butyl,CC(CCC(=O)O)C(C)(C)C,[CH2]C(C)C(C)(C)C + [CH2]C(=O)O,85.2
isopropyl,CC(C)C(C)CCC(=O)O,[CH2]C(C)C(C)C + [CH2]C(=O)O,85.4
ethyl,CCC(C)CCC(=O)O,[CH2]C(C)CC + [CH2]C(=O)O,85.5
methylthio,CSC(C)CCC(=O)O,[CH2]C(C)SC + [CH2]C(=O)O,85.6
methylsulfonyl,CC(CCC(=O)O)S(C)(=O)=O,[CH2]C(C)S(C)(=O)=O + [CH2]C(=O)O,85.9
methyl,CC(C)CCC(=O)O,[CH2]C(C)C + [CH2]C(=O)O,85.9
mercapto,CC(S)CCC(=O)O,[CH2]C(C)S + [CH2]C(=O)O,86.0
H,CCCCC(=O)O,[CH2]CC + [CH2]C(=O)O,86.1
benzyl,CC(CCC(=O)O)Cc1ccccc1,[CH2]C(C)Cc1ccccc1 + [CH2]C(=O)O,86.1
formyl,CC(C=O)CCC(=O)O,[CH2]C(C)C=O + [CH2]C(=O)O,86.1
trifluoromethyl,CC(CCC(=O)O)C(F)(F)F,[CH2]C(C)C(F)(F)F + [CH2]C(=O)O,86.4
aminomethyl,CC(CN)CCC(=O)O,[CH2]C(C)CN + [CH2]C(=O)O,86.4
cyclopropyl,CC(CCC(=O)O)C1CC1,[CH2]C(C)C1CC1 + [CH2]C(=O)O,86.6
amino,CC(N)CCC(=O)O,[CH2]C(C)N + [CH2]C(=O)O,86.9
chloro,CC(Cl)CCC(=O)O,[CH2]C(C)Cl + [CH2]C(=O)O,87.0
vinyl,C=CC(C)CCC(=O)O,[CH2]C(C)C=C + [CH2]C(=O)O,87.1
phenyl,CC(CCC(=O)O)c1ccccc1,[CH2]C(C)c1ccccc1 + [CH2]C(=O)O,87.3
carboxy,CC(CCC(=O)O)C(=O)O,[CH2]C(C)C(=O)O + [CH2]C(=O)O,87.4
methoxycarbonyl,COC(=O)C(C)CCC(=O)O,[CH2]C(C)C(=O)OC + [CH2]C(=O)O,87.4
hydroxymethyl,CC(CO)CCC(=O)O,[CH2]C(C)CO + [CH2]C(=O)O,87.5
dimethylamino,CC(CCC(=O)O)N(C)C,[CH2]C(C)N(C)C + [CH2]C(=O)O,87.5
acetyl,CC(=O)C(C)CCC(=O)O,[CH2]C(C)C(C)=O + [CH2]C(=O)O,87.7
peroxycarboxy,CC(CCC(=O)O)C(=O)OO,[CH2]C(C)C(=O)OO + [CH2]C(=O)O,87.8
acetoxy,CC(=O)OC(C)CCC(=O)O,[CH2]C(C)OC(C)=O + [CH2]C(=O)O,87.8
hydroxy,CC(O)CCC(=O)O,[CH2]C(C)O + [CH2]C(=O)O,87.9
fluoro,CC(F)CCC(=O)O,[CH2]C(C)F + [CH2]C(=O)O,88.2
ethynyl,C#CC(C)CCC(=O)O,C#CC([CH2])C + [CH2]C(=O)O,88.3
azido,CC(CCC(=O)O)N=[N+]=[N-],[CH2]C(C)N=[N+]=[N-] + [CH2]C(=O)O,88.3
methoxy,COC(C)CCC(=O)O,[CH2]C(C)OC + [CH2]C(=O)O,88.3
nitro,CC(CCC(=O)O)[N+](=O)[O-],[CH2]C(C)[N+](=O)[O-] + [CH2]C(=O)O,88.4
acetamido,CC(=O)NC(C)CCC(=O)O,[CH2]C(C)NC(C)=O + [CH2]C(=O)O,88.5
dimethoxyphosphoryloxy,COP(=O)(OC)OC(C)CCC(=O)O,[CH2]C(C)OP(=O)(OC)OC + [CH2]C(=O)O,88.5
cyano,CC(C#N)CCC(=O)O,[CH2]C(C)C#N + [CH2]C(=O)O,88.6
carbamoyl,CC(CCC(=O)O)C(N)=O,[CH2]C(C)C(N)=O + [CH2]C(=O)O,89.0
sulfooxy,CC(CCC(=O)O)OS(=O)(=O)O,[CH2]C(C)OS(=O)(=O)O + [CH2]C(=O)O,93.2

**Deprotonation enthalpy**

substituent,molecule,product,deprotonation enthalpy (kcal/mol)
nitro,O=[N+]([O-])CS(=O)(=O)NCC1CC1,O=[N+]([O-])CS(=O)(=O)[N-]CC1CC1,333.3
cyano,N#CCS(=O)(=O)NCC1CC1,N#CCS(=O)(=O)[N-]CC1CC1,334.5
methylsulfonyl,CS(=O)(=O)CS(=O)(=O)NCC1CC1,CS(=O)(=O)CS(=O)(=O)[N-]CC1CC1,335.8
carbamoyl,NC(=O)CS(=O)(=O)NCC1CC1,NC(=O)CS(=O)(=O)[N-]CC1CC1,337.3
trifluoromethyl,O=S(=O)(CC(F)(F)F)NCC1CC1,O=S(=O)(CC(F)(F)F)[N-]CC1CC1,337.4
hydroxymethyl,O=S(=O)(CCO)NCC1CC1,O=S(=O)(CCO)[N-]CC1CC1,337.8
formyl,O=CCS(=O)(=O)NCC1CC1,O=CCS(=O)(=O)[N-]CC1CC1,337.8
bromo,O=S(=O)(CBr)NCC1CC1,O=S(=O)(CBr)[N-]CC1CC1,339.6
hydroxy,O=S(=O)(CO)NCC1CC1,O=S(=O)(CO)[N-]CC1CC1,339.7
chloro,O=S(=O)(CCl)NCC1CC1,O=S(=O)(CCl)[N-]CC1CC1,340.0
acetyl,CC(=O)CS(=O)(=O)NCC1CC1,CC(=O)CS(=O)(=O)[N-]CC1CC1,340.0
acetoxy,CC(=O)OCS(=O)(=O)NCC1CC1,CC(=O)OCS(=O)(=O)[N-]CC1CC1,340.9
fluoro,O=S(=O)(CF)NCC1CC1,O=S(=O)(CF)[N-]CC1CC1,341.0
acetamido,CC(=O)NCS(=O)(=O)NCC1CC1,CC(=O)NCS(=O)(=O)[N-]CC1CC1,341.1
carboxy,O=C(O)CS(=O)(=O)NCC1CC1,O=C(O)CS(=O)(=O)[N-]CC1CC1,341.8
mercapto,O=S(=O)(CS)NCC1CC1,O=S(=O)(CS)[N-]CC1CC1,342.2
ethynyl,C#CCS(=O)(=O)NCC1CC1,C#CCS(=O)(=O)[N-]CC1CC1,342.8
methoxycarbonyl,COC(=O)CS(=O)(=O)NCC1CC1,COC(=O)CS(=O)(=O)[N-]CC1CC1,343.0
methoxy,COCS(=O)(=O)NCC1CC1,COCS(=O)(=O)[N-]CC1CC1,343.9
amino,NCS(=O)(=O)NCC1CC1,NCS(=O)(=O)[N-]CC1CC1,344.0
methylthio,CSCS(=O)(=O)NCC1CC1,CSCS(=O)(=O)[N-]CC1CC1,344.3
aminomethyl,NCCS(=O)(=O)NCC1CC1,NCCS(=O)(=O)[N-]CC1CC1,344.4
phenyl,O=S(=O)(Cc1ccccc1)NCC1CC1,O=S(=O)(Cc1ccccc1)[N-]CC1CC1,344.4
dimethylamino,CN(C)CS(=O)(=O)NCC1CC1,CN(C)CS(=O)(=O)[N-]CC1CC1,345.1
vinyl,C=CCS(=O)(=O)NCC1CC1,C=CCS(=O)(=O)[N-]CC1CC1,345.3
tert-butyl,CC(C)(C)CS(=O)(=O)NCC1CC1,CC(C)(C)CS(=O)(=O)[N-]CC1CC1,345.3
isopropyl,CC(C)CS(=O)(=O)NCC1CC1,CC(C)CS(=O)(=O)[N-]CC1CC1,345.9
benzyl,O=S(=O)(CCc1ccccc1)NCC1CC1,O=S(=O)(CCc1ccccc1)[N-]CC1CC1,346.2
H,CS(=O)(=O)NCC1CC1,CS(=O)(=O)[N-]CC1CC1,346.4
ethyl,CCCS(=O)(=O)NCC1CC1,CCCS(=O)(=O)[N-]CC1CC1,346.6
methyl,CCS(=O)(=O)NCC1CC1,CCS(=O)(=O)[N-]CC1CC1,346.6
cyclopropyl,O=S(=O)(CC1CC1)NCC1CC1,O=S(=O)(CC1CC1)[N-]CC1CC1,346.9